Computed geometry of C#C[C@H]1CC[C@@H](CCCc2ccc[nH]2)CC1, C15H21N (isolated molecules, Å, at the energy minimum)

37
C#C[C@H]1CC[C@@H](CCCc2ccc[nH]2)CC1
C 4.1768 -1.0862 -0.7352
C 3.4321 -1.7475 -0.0542
C 2.5120 -2.5406 0.7673
C 1.8162 -1.6621 1.8171
C 0.8615 -0.6656 1.1696
C -0.1806 -1.3742 0.3042
C -1.1968 -0.4034 -0.2984
C -0.6493 0.5320 -1.3706
C -1.6620 1.6101 -1.7690
C -2.0196 2.5273 -0.6480
C -3.2293 2.8175 -0.0635
C -2.9957 3.7509 0.9861
C -1.6479 4.0007 1.0135
N -1.0663 3.2535 0.0202
C 0.5105 -2.2403 -0.7478
C 1.4620 -3.2432 -0.1062
H 4.8441 -0.5144 -1.3307
H 3.1054 -3.2996 1.2816
H 2.5639 -1.1449 2.4188
H 1.2555 -2.3208 2.4858
H 1.4416 0.0309 0.5583
H 0.3605 -0.0762 1.9406
H -0.7381 -2.0490 0.9661
H -2.0233 -0.9758 -0.7313
H -1.6276 0.1977 0.5074
H -0.3736 -0.0352 -2.2609
H 0.2684 1.0116 -1.0188
H -1.2663 2.1841 -2.6112
H -2.5815 1.1374 -2.1175
H -4.1764 2.4022 -0.3628
H -3.7286 4.1860 1.6424
H -1.0592 4.6395 1.6465
H -0.0858 3.2381 -0.1876
H 1.0787 -1.6042 -1.4312
H -0.2368 -2.7663 -1.3469
H 0.8964 -3.9259 0.5338
H 1.9592 -3.8441 -0.8678

Rotational constants (GHz): 1.082, 0.235, 0.228